## Reaction enthalpies from bond strengths, calculated (isolated molecules, 298.15 K, bond dissociation enthalpies in kcal/mol, from a machine-learned potential, ±0.4 kcal/mol)

CC(O)B(O)O + hydrogen, [H][H] → CCB(O)O + water, O; broken C-O in CC(O)B(O)O 89.0, H-H in hydrogen, [H][H] 104.1; formed C-H in CCB(O)O 93.6, O-H in water, O 118.6; ΔH 193.1 - 212.2 = -19.1 kcal/mol